Computed bond lengths and angles (isolated molecules, atoms numbered as in the SMILES, hydrogens last):

CO/C(CSC)=N\Cc1ccc([N+](=O)[O-])cc1:

bond,length (Å)
C1-O2,1.426
O2-C3,1.357
C3-C4,1.498
C4-S5,1.814
S5-C6,1.801
C3=N7,1.270
N7-C8,1.463
C8-C9,1.507
C9:C10,1.396
C10:C11,1.387
C11:C12,1.387
C12-N13,1.467
N13=O14,1.223
N13-O15,1.222
C12:C16,1.386
C16:C17,1.389
C17:C9,1.395

angle,value (degrees)
C1-O2-C3,119.2
O2-C3-C4,119.7
O2-C3-N7,121.4
C4-C3-N7,118.7
C3-C4-S5,111.6
C4-S5-C6,99.7
C3-N7-C8,117.9
N7-C8-C9,108.5
C8-C9-C10,120.0
C8-C9-C17,120.7
C10-C9-C17,119.2
C9-C10-C11,120.9
C10-C11-C12,118.3
C11-C12-N13,118.9

CO/C(CSC)=N/Cc1ccccc1:

bond,length (Å)
C1-O2,1.426
O2-C3,1.351
C3-C4,1.503
C4-S5,1.810
S5-C6,1.800
C3=N7,1.267
N7-C8,1.460
C8-C9,1.511
C9:C10,1.393
C10:C11,1.392
C11:C12,1.389
C12:C13,1.392
C13:C14,1.389
C14:C9,1.395

angle,value (degrees)
C1-O2-C3,115.4
O2-C3-C4,110.2
O2-C3-N7,120.8
C4-C3-N7,129.0
C3-C4-S5,112.8
C4-S5-C6,99.7
C3-N7-C8,117.6
N7-C8-C9,112.6
C8-C9-C10,120.4
C8-C9-C14,120.7
C10-C9-C14,118.9
C9-C10-C11,120.7
C10-C11-C12,120.0
C11-C12-C13,119.6